Isomers of C5H11NO, calculated (isolated molecules, 298.15 K, ±0.17 kcal/mol):

isomer	ΔH relative to the lowest isomer listed (kcal/mol)
CC[C@H](N)[C@H]1CO1	0.0
CC[C@H](N)[C@@H]1CO1	0.2